Torsional profiles (calculated, isolated molecules, the rest relaxed at each angle, atoms numbered as in the SMILES, hydrogens last, from a machine-learned potential, ±0.4 kJ/mol):

**O[C@@H](Cl)c1ccco1**

O1-C2-C4-C5 angle (degrees): torsional energy (kJ/mol)
0: 2.9
60: 13.5
120: 0.5
180: 7.2
240: 2.3
300: 8.9

**O=[N+]([O-])/C=C/[SiH3]**

O1-N2-C4-C5 angle (degrees): torsional energy (kJ/mol)
0: 0.0
60: 14.3
120: 14.2
180: 0.0
240: 14.2
300: 14.3

**C#CCC(=O)Cl**

C2-C3-C4-O5 angle (degrees): torsional energy (kJ/mol)
0: 0.0
60: 7.8
120: 2.4
180: 7.1
240: 2.4
300: 7.8

**O=C1NC(=O)[C@@H](c2ccc(C(F)(F)F)cc2)N1**

C9-C10-C11-F12 angle (degrees): torsional energy (kJ/mol)
0: 0.1
60: 0.2
120: 0.1
180: 0.2
240: 0.1
300: 0.2